## Reaction enthalpies from bond strengths, calculated (isolated molecules, 298.15 K, bond dissociation enthalpies in kcal/mol, machine-learned potential, ±0.5 kcal/mol)

CC(=O)CN=COC(C)=O + chlorine, ClCl → CC(=O)OC=NCCl + acetyl chloride, CC(=O)Cl
Broken: C-C in CC(=O)CN=COC(C)=O 71.3, Cl-Cl in chlorine, ClCl 57.8
Formed: C-Cl in CC(=O)OC=NCCl 71.4, C-Cl in acetyl chloride, CC(=O)Cl 84.2
ΔH = 129.1 - 155.6 = -26.5 kcal/mol